# Calculated electron affinities of radicals (gas phase, 298.15 K, machine-learned potential, ±2 kJ/mol)

radical,anion,electron affinity (kJ/mol)
[CH2]C(=O)OCC(C)Cc1ccccc1,[CH2-]C(=O)OCC(C)Cc1ccccc1,189